Computed conformers (isolated molecules, atoms numbered as in the SMILES, hydrogens last, machine-learned potential, ±0.1 kcal/mol)

**COOC(=O)CS**

conformer  shape                                                                    relative energy (kcal/mol)
1          C1-O2-O3-C4 -89°; O2-O3-C4-O5 2°; O3-C4-C6-S7 -104°; C4-C6-S7-H13 -61°   0.00
2          C1-O2-O3-C4 88°; O2-O3-C4-O5 -3°; O3-C4-C6-S7 78°; C4-C6-S7-H13 -71°     0.63
3          C1-O2-O3-C4 -92°; O2-O3-C4-O5 8°; O3-C4-C6-S7 83°; C4-C6-S7-H13 -66°     0.91
4          C1-O2-O3-C4 129°; O2-O3-C4-O5 179°; O3-C4-C6-S7 -77°; C4-C6-S7-H13 -67°  1.35
5          C1-O2-O3-C4 91°; O2-O3-C4-O5 -7°; O3-C4-C6-S7 171°; C4-C6-S7-H13 -177°   2.01

13
COOC(=O)CS conformer 1, 0.00 kcal/mol
C -1.3590 -1.0754 1.5354
O 0.0532 -1.0374 1.6828
O 0.5022 0.1479 0.9982
C 0.7663 -0.1184 -0.3101
O 0.6211 -1.1747 -0.8486
C 1.2304 1.1506 -0.9754
S -0.0954 1.8294 -2.0068
H -1.8113 -0.1743 1.9449
H -1.6365 -1.2127 0.4919
H -1.6590 -1.9438 2.1167
H 1.4702 1.9138 -0.2408
H 2.1067 0.9307 -1.5775
H -0.1889 0.7643 -2.8106

13
COOC(=O)CS conformer 2, 0.63 kcal/mol
C 1.3320 -1.5397 0.9378
O 1.7935 -0.5544 0.0246
O 0.6357 -0.0591 -0.6712
C 0.0607 0.9739 0.0116
O 0.4261 1.3914 1.0683
C -1.1223 1.4595 -0.7851
S -2.5496 0.3572 -0.5878
H 2.2426 -1.9105 1.4013
H 0.6849 -1.0967 1.6922
H 0.8252 -2.3457 0.4101
H -1.4221 2.4210 -0.3800
H -0.8705 1.5642 -1.8363
H -2.0363 -0.6610 -1.2855

13
COOC(=O)CS conformer 3, 0.91 kcal/mol
C -0.6053 -1.5037 1.7761
O -1.1687 -1.1607 0.5190
O -0.1047 -0.6006 -0.2714
C -0.0528 0.7576 -0.1225
O -0.6888 1.3894 0.6646
C 0.9386 1.2921 -1.1224
S 0.1671 1.4977 -2.7510
H -1.4309 -1.9597 2.3167
H 0.2031 -2.2222 1.6511
H -0.2633 -0.6154 2.3033
H 1.2403 2.2840 -0.8001
H 1.8090 0.6464 -1.1957
H -0.0437 0.1952 -2.9676

13
COOC(=O)CS conformer 4, 1.35 kcal/mol
C -0.4218 -0.3061 2.0792
O 0.6388 -0.3248 1.1359
O 0.2393 -1.3216 0.1573
C 0.3141 -0.8358 -1.1159
O 0.0305 -1.5915 -2.0004
C 0.7207 0.5963 -1.3164
S -0.6582 1.7150 -0.9426
H -0.0860 0.3925 2.8422
H -1.3393 0.0521 1.6161
H -0.5634 -1.2937 2.5125
H 1.0250 0.7077 -2.3512
H 1.5280 0.8838 -0.6516
H -1.4279 1.3261 -1.9652

**COOC(=O)Cc1ccc(Cl)cc1**

conformer  shape                                                                  relative energy (kcal/mol)
1          C1-O2-O3-C4 88°; O2-O3-C4-O5 -2°; O3-C4-C6-C7 97°; C4-C6-C7-C8 -109°   0.00
2          C1-O2-O3-C4 89°; O2-O3-C4-O5 -2°; O3-C4-C6-C7 99°; C4-C6-C7-C8 -115°   0.01
3          C1-O2-O3-C4 88°; O2-O3-C4-O5 -2°; O3-C4-C6-C7 90°; C4-C6-C7-C8 -108°   0.02
4          C1-O2-O3-C4 91°; O2-O3-C4-O5 -7°; O3-C4-C6-C7 -100°; C4-C6-C7-C8 109°  0.39
5          C1-O2-O3-C4 90°; O2-O3-C4-O5 -5°; O3-C4-C6-C7 -175°; C4-C6-C7-C8 -93°  1.11

**COOC(=O)Cc1ccco1**

conformer  shape                                                                   relative energy (kcal/mol)
1          C1-O2-O3-C4 90°; O2-O3-C4-O5 -6°; O3-C4-C6-C7 139°; C4-C6-C7-C8 109°    0.00
2          C1-O2-O3-C4 91°; O2-O3-C4-O5 -4°; O3-C4-C6-C7 56°; C4-C6-C7-C8 -116°    0.24
3          C1-O2-O3-C4 -90°; O2-O3-C4-O5 4°; O3-C4-C6-C7 129°; C4-C6-C7-C8 16°     0.45
4          C1-O2-O3-C4 -121°; O2-O3-C4-O5 -177°; O3-C4-C6-C7 70°; C4-C6-C7-C8 53°  0.94

19
COOC(=O)Cc1ccco1 conformer 1, 0.00 kcal/mol
C 1.8423 2.7160 1.4190
O 2.3583 1.4690 1.8619
O 1.2483 0.5523 1.8891
C 1.1167 -0.0821 0.6872
O 1.7543 0.1574 -0.2914
C 0.0343 -1.1362 0.8251
C -0.8333 -1.1845 -0.3754
C -0.9896 -2.0772 -1.3822
C -1.9677 -1.5166 -2.2672
C -2.3233 -0.3283 -1.7262
O -1.6429 -0.1062 -0.5684
H 2.7005 3.3825 1.4554
H 1.4734 2.6403 0.3980
H 1.0633 3.0699 2.0920
H 0.5383 -2.0952 0.9402
H -0.5451 -0.9500 1.7279
H -0.4667 -3.0110 -1.4870
H -2.3483 -1.9409 -3.1786
H -3.0126 0.4408 -2.0194

19
COOC(=O)Cc1ccco1 conformer 2, 0.24 kcal/mol
C 2.9307 -0.9546 0.3335
O 2.3903 -0.5921 1.5956
O 1.0789 -0.0593 1.3371
C 0.1372 -1.0452 1.3835
O 0.3620 -2.2057 1.5454
C -1.2284 -0.4129 1.1964
C -1.3412 0.3702 -0.0599
C -1.5452 1.6826 -0.3289
C -1.5401 1.8054 -1.7567
C -1.3302 0.5582 -2.2383
O -1.2063 -0.3346 -1.2179
H 2.3659 -1.7733 -0.1088
H 2.9579 -0.0939 -0.3325
H 3.9412 -1.2829 0.5645
H -1.4190 0.2511 2.0379
H -1.9497 -1.2270 1.2190
H -1.6764 2.4643 0.3977
H -1.6765 2.6986 -2.3390
H -1.2511 0.1511 -3.2288

19
COOC(=O)Cc1ccco1 conformer 3, 0.45 kcal/mol
C 1.6250 3.5596 -0.3979
O 0.8243 2.7486 -1.2441
O -0.0835 2.0283 -0.3892
C 0.4610 0.8405 0.0046
O 1.5676 0.4749 -0.2545
C -0.5575 0.1084 0.8419
C -0.7476 -1.2916 0.3710
C -0.0490 -2.1292 -0.4331
C -0.7810 -3.3621 -0.4522
C -1.8593 -3.1736 0.3421
O -1.8597 -1.9115 0.8559
H 1.0024 4.2275 0.1951
H 2.2597 2.9465 0.2393
H 2.2377 4.1342 -1.0882
H -1.5068 0.6394 0.8235
H -0.1909 0.1165 1.8710
H 0.8732 -1.8976 -0.9333
H -0.5319 -4.2616 -0.9855
H -2.6835 -3.7971 0.6335

19
COOC(=O)Cc1ccco1 conformer 4, 0.94 kcal/mol
C 2.1367 -0.7190 0.1771
O 1.2458 -1.5474 -0.5543
O 1.1265 -0.9256 -1.8591
C -0.1703 -0.5901 -2.1335
O -0.3881 -0.1143 -3.2094
C -1.2074 -0.8242 -1.0612
C -1.0238 0.1224 0.0760
C -0.9210 1.4743 0.1428
C -0.7219 1.7944 1.5244
C -0.7209 0.6124 2.1853
O -0.9014 -0.4207 1.3177
H 1.7054 0.2689 0.3379
H 2.2557 -1.2349 1.1270
H 3.0945 -0.6445 -0.3336
H -2.1707 -0.6757 -1.5433
H -1.1416 -1.8411 -0.6846
H -0.9784 2.1533 -0.6901
H -0.6008 2.7693 1.9614
H -0.6184 0.3425 3.2195